Conformers, computed (isolated molecules, atoms numbered as in the SMILES, hydrogens last, ±0.4 kJ/mol):

C/C(=C\C(=O)O)c1ccc([N+](=O)[O-])cc1:

| conformer | shape | relative energy (kJ/mol) |
| --- | --- | --- |
| 1 | C2-C3-C4-O5 5°; C3-C4-O6-H20 -180°; C1-C2-C7-C8 147°; C9-C10-N11-O12 -178° | 0.0 |
| 2 | C2-C3-C4-O5 -173°; C3-C4-O6-H20 179°; C1-C2-C7-C8 -36°; C9-C10-N11-O12 180° | 7.5 |
| 3 | C2-C3-C4-O5 11°; C3-C4-O6-H20 1°; C1-C2-C7-C8 -36°; C9-C10-N11-O12 1° | 23.4 |
| 4 | C2-C3-C4-O5 -132°; C3-C4-O6-H20 5°; C1-C2-C7-C8 145°; C9-C10-N11-O12 179° | 30.6 |

C/C(=C/C(=O)O)c1ccncc1:

| conformer | shape | relative energy (kJ/mol) |
| --- | --- | --- |
| 1 | C2-C3-C4-O5 -2°; C3-C4-O6-H17 179°; C1-C2-C7-C8 -70° | 0.0 |
| 2 | C2-C3-C4-O5 166°; C3-C4-O6-H17 -179°; C1-C2-C7-C8 -65° | 3.1 |
| 3 | C2-C3-C4-O5 -160°; C3-C4-O6-H17 -2°; C1-C2-C7-C8 -112° | 17.1 |
| 4 | C2-C3-C4-O5 17°; C3-C4-O6-H17 3°; C1-C2-C7-C8 -117° | 23.3 |

C/C(=C/C(C)(C)C)C(=O)O:

| conformer | shape | relative energy (kJ/mol) |
| --- | --- | --- |
| 1 | C2-C3-C4-C5 167°; C1-C2-C8-O9 -152°; C2-C8-O10-H24 -179° | 0.0 |
| 2 | C2-C3-C4-C5 -103°; C1-C2-C8-O9 68°; C2-C8-O10-H24 -3° | 17.1 |

C/C(=C\C(C)(C)C)C(C)C:

| conformer | shape | relative energy (kJ/mol) |
| --- | --- | --- |
| 1 | C2-C3-C4-C5 -55°; C1-C2-C8-C9 -70° | 0.0 |
| 2 | C2-C3-C4-C5 -71°; C1-C2-C8-C9 173° | 1.6 |
| 3 | C2-C3-C4-C5 -114°; C1-C2-C8-C9 167° | 6.6 |

C/C(=C\C(C)(C)C)C1CCC1:

| conformer | shape | relative energy (kJ/mol) |
| --- | --- | --- |
| 1 | C2-C3-C4-C5 -60°; C1-C2-C8-C9 166° | 0.0 |
| 2 | C2-C3-C4-C5 -57°; C1-C2-C8-C9 43° | 2.9 |
| 3 | C2-C3-C4-C5 -103°; C1-C2-C8-C9 166° | 5.9 |

C/C(=C\C(C)(C)C)CF:

| conformer | shape | relative energy (kJ/mol) |
| --- | --- | --- |
| 1 | C2-C3-C4-C5 -63°; C1-C2-C8-F9 -59° | 0.0 |
| 2 | C2-C3-C4-C5 180°; C1-C2-C8-F9 -180° | 3.2 |
| 3 | C2-C3-C4-C5 14°; C1-C2-C8-F9 -179° | 6.5 |